Conformers, calculated (isolated molecules, atoms numbered as in the SMILES, hydrogens last, ±0.4 kJ/mol):

C[S@@](=O)C[C@@H](Cc1ccccc1)C(=O)O

conformer,shape,energy above the lowest (kJ/mol)
1,C1-S2-C4-C5 -73°; S2-C4-C5-C6 140°; C4-C5-C6-C7 -67°; C5-C6-C7-C8 -76°; C4-C5-C13-O14 -115°; hydrogen bond O15-H···O3 1.72 Å,0.0
2,C1-S2-C4-C5 -170°; S2-C4-C5-C6 -42°; C4-C5-C6-C7 -60°; C5-C6-C7-C8 118°; C4-C5-C13-O14 139°; hydrogen bond O15-H···O3 1.66 Å,12.1
3,C1-S2-C4-C5 -173°; S2-C4-C5-C6 168°; C4-C5-C6-C7 -60°; C5-C6-C7-C8 112°; C4-C5-C13-O14 -25°,12.8
4,C1-S2-C4-C5 -80°; S2-C4-C5-C6 161°; C4-C5-C6-C7 -66°; C5-C6-C7-C8 107°; C4-C5-C13-O14 -33°,13.1

NC(=O)n1ncnc1[C@@H](O)c1ccccc1

conformer,shape,energy above the lowest (kJ/mol)
1,H17-N1-C2-O3 4°; N1-C2-N4-N5 7°; N7-C8-C9-O10 125°; C8-C9-O10-H21 66°; C8-C9-C11-C12 37°; hydrogen bond O10-H···O3 1.86 Å,0.0
2,H17-N1-C2-O3 3°; N1-C2-N4-N5 5°; N7-C8-C9-O10 128°; C8-C9-O10-H21 63°; C8-C9-C11-C12 51°; hydrogen bond O10-H···O3 1.83 Å,0.1
3,H17-N1-C2-O3 -177°; N1-C2-N4-N5 -4°; N7-C8-C9-O10 -118°; C8-C9-O10-H21 -73°; C8-C9-C11-C12 81°; hydrogen bond O10-H···O3 1.92 Å,6.8
4,H17-N1-C2-O3 -3°; N1-C2-N4-N5 -4°; N7-C8-C9-O10 -118°; C8-C9-O10-H21 -73°; C8-C9-C11-C12 -88°; hydrogen bond O10-H···O3 1.92 Å,6.9
5,H17-N1-C2-O3 -171°; N1-C2-N4-N5 -13°; N7-C8-C9-O10 127°; C8-C9-O10-H21 174°; C8-C9-C11-C12 -111°,28.6

C[C@@H](c1nncc(CO)c1C(C)(C)C)[C@@H]1CC[C@@H]2CCN[C@H]21

conformer,shape,energy above the lowest (kJ/mol)
1,C1-C2-C3-N4 53°; C6-C7-C8-O9 117°; C7-C8-O9-H30 -58°; C7-C10-C11-C12 -12°; C1-C2-C15-C16 68°,0.0
2,C1-C2-C3-N4 56°; C6-C7-C8-O9 -113°; C7-C8-O9-H30 59°; C7-C10-C11-C12 129°; C1-C2-C15-C16 70°,1.8
3,C1-C2-C3-N4 66°; C6-C7-C8-O9 120°; C7-C8-O9-H30 -169°; C7-C10-C11-C12 -19°; C1-C2-C15-C16 -175°,6.6
4,C1-C2-C3-N4 61°; C6-C7-C8-O9 123°; C7-C8-O9-H30 -63°; C7-C10-C11-C12 104°; C1-C2-C15-C16 -46°,9.2
5,C1-C2-C3-N4 67°; C6-C7-C8-O9 20°; C7-C8-O9-H30 -177°; C7-C10-C11-C12 -24°; C1-C2-C15-C16 -177°,10.7

C[C@@H](c1nncc(CO)c1C(C)(C)C)[C@@H]1CC[C@H]2CCN[C@@H]21

conformer,shape,energy above the lowest (kJ/mol)
1,C1-C2-C3-N4 74°; C6-C7-C8-O9 -113°; C7-C8-O9-H30 59°; C7-C10-C11-C12 8°; C1-C2-C15-C16 -165°,0.0
2,C1-C2-C3-N4 73°; C6-C7-C8-O9 -113°; C7-C8-O9-H30 171°; C7-C10-C11-C12 10°; C1-C2-C15-C16 -166°,0.4
3,C1-C2-C3-N4 66°; C6-C7-C8-O9 117°; C7-C8-O9-H30 -168°; C7-C10-C11-C12 -134°; C1-C2-C15-C16 -168°,1.8
4,C1-C2-C3-N4 67°; C6-C7-C8-O9 18°; C7-C8-O9-H30 -177°; C7-C10-C11-C12 99°; C1-C2-C15-C16 -168°,6.5

N#CCCC(=O)OC(=O)CC1CC1

conformer,shape,energy above the lowest (kJ/mol)
1,C2-C3-C4-C5 66°; C3-C4-C5-O6 21°; C4-C5-O7-C8 179°; C5-O7-C8-O9 108°; O7-C8-C10-C11 170°,0.0
2,C2-C3-C4-C5 -179°; C3-C4-C5-O6 1°; C4-C5-O7-C8 -170°; C5-O7-C8-O9 -126°; O7-C8-C10-C11 40°,0.0
3,C2-C3-C4-C5 180°; C3-C4-C5-O6 1°; C4-C5-O7-C8 -179°; C5-O7-C8-O9 106°; O7-C8-C10-C11 174°,0.3
4,C2-C3-C4-C5 -174°; C3-C4-C5-O6 53°; C4-C5-O7-C8 61°; C5-O7-C8-O9 5°; O7-C8-C10-C11 172°,2.2

ClC[P@@H]c1ccncc1

conformer,shape,energy above the lowest (kJ/mol)
1,Cl1-C2-P3-C4 -54°; C2-P3-C4-C5 90°,0.0
2,Cl1-C2-P3-C4 -171°; C2-P3-C4-C5 93°,4.5